# Geometry and vibrations of N[C@@H](F)C(=O)NCCF, C4H8F2N2O, calculated (gas phase, Å, at the energy minimum)

17
N[C@@H](F)C(=O)NCCF
H -0.0517 0.3477 -2.9455
C -0.4381 0.6124 -0.3465
C -1.4064 0.2022 -1.4535
F -1.5241 -1.2097 -1.4361
N -0.9669 0.6896 -2.6939
H -0.1185 0.1752 2.5598
N 0.4752 -0.3288 -0.0124
O -0.4818 1.7269 0.1362
H 1.6988 0.9678 1.0245
C 1.4083 -0.0805 1.0648
H 1.5131 -0.1275 3.2149
H 0.2843 -1.2760 -0.2900
H -1.6256 0.5120 -3.4357
H 2.2904 -0.6993 0.9113
H -2.3938 0.5896 -1.2209
F 0.5255 -1.7296 2.5042
C 0.8115 -0.3720 2.4187

Harmonic vibrations (cm^-1): 29, 55, 62, 134, 212, 241, 301, 366, 383, 423, 518, 535, 571, 641, 745, 789, 824, 912, 945, 972, 1093, 1106, 1145, 1172, 1248, 1265, 1284, 1322, 1347, 1404, 1428, 1444, 1469, 1517, 1568, 1673, 1767, 3070, 3077, 3129, 3138, 3139, 3546, 3641, 3644
Zero-point energy: 3.676 eV
Entropy at 298.15 K (vibrations below 60 cm^-1 counted as 60): 410.6 J/(mol K)
Rotational constants (GHz): 2.962, 0.885, 0.765